# Bond dissociation enthalpies (computed, isolated molecules, 298.15 K, some bonds left out, from a machine-learned potential, ±0.02 eV)

## CC(C)(C)C1(Cc2cncc3ncncc23)CCCCS1

bond	radicals formed	bond dissociation enthalpy (eV)
C-C	CC(C)(C)[C]1CCCCS1 + [CH2]c1cncc2ncncc12	2.690
C-C	tert-butyl radical (C[C](C)C) + c1ncc2c(C[C]3CCCCS3)cncc2n1	2.954
C-C	methyl radical ([CH3]) + C[C](C)C1(Cc2cncc3ncncc23)CCCCS1	3.422
C-H	CC(C)(C)C1([CH]c2cncc3ncncc23)CCCCS1 + hydrogen atom ([H])	3.713
C-H	CC(C)(C)C1(Cc2cncc3ncncc23)CCC[CH]S1 + hydrogen atom ([H])	3.957
C-H	CC(C)(C)C1(Cc2cncc3ncncc23)C[CH]CCS1 + hydrogen atom ([H])	4.168
C-H	CC(C)(C)C1(Cc2cncc3ncncc23)CC[CH]CS1 + hydrogen atom ([H])	4.245
C-C	[CH2]C1(C(C)(C)C)CCCCS1 + [c]1cncc2ncncc12	4.267
C-H	[CH2]C(C)(C)C1(Cc2cncc3ncncc23)CCCCS1 + hydrogen atom ([H])	4.377
C-H	CC(C)(C)C1(Cc2cncc3ncn[c]c23)CCCCS1 + hydrogen atom ([H])	4.536
C-H	CC(C)(C)C1(Cc2[c]ncc3ncncc23)CCCCS1 + hydrogen atom ([H])	4.673
C-H	CC(C)(C)C1(Cc2cn[c]c3ncncc23)CCCCS1 + hydrogen atom ([H])	4.695
C-H	CC(C)(C)C1(Cc2cncc3n[c]ncc23)CCCCS1 + hydrogen atom ([H])	4.725

## c1cc2c[nH]cc2nn1

bond	radicals formed	bond dissociation enthalpy (eV)
N-H	C1=c2ccnnc2=C[N]1 + hydrogen atom ([H])	3.588
C-H	[c]1cnnc2c[nH]cc12 + hydrogen atom ([H])	4.780
C-H	[c]1cc2c[nH]cc2nn1 + hydrogen atom ([H])	4.815
C-H	[c]1[nH]cc2nnccc12 + hydrogen atom ([H])	5.180
C-H	[c]1[nH]cc2ccnnc12 + hydrogen atom ([H])	5.258

## COC(=O)CCCCl

bond	radicals formed	bond dissociation enthalpy (eV)
C-Cl	[CH2]CCC(=O)OC + chlorine atom ([Cl])	3.734
C-C	[CH2]C(=O)OC + [CH2]CCl	3.760
C-O	methyl radical ([CH3]) + [O]C(=O)CCCCl	3.838
C-C	[CH2]CC(=O)OC + [CH2]Cl	3.886
C-C	CO[C]=O + [CH2]CCCl	4.117
C-H	COC(=O)[CH]CCCl + hydrogen atom ([H])	4.130
C-H	COC(=O)CC[CH]Cl + hydrogen atom ([H])	4.251
C-H	COC(=O)C[CH]CCl + hydrogen atom ([H])	4.311
C-H	[CH2]OC(=O)CCCCl + hydrogen atom ([H])	4.314
C-O	methoxy radical (C[O]) + O=[C]CCCCl	4.377